## Bonds broken and formed (calculated, gas phase, 298.15 K, bond dissociation enthalpies in kJ/mol, machine-learned potential, ±2 kJ/mol)

O=[N+]([O-])CCCCCl + Br → ClCCCBr + C[N+](=O)[O-]: ΔH 25 kJ/mol
  broken: C-C in O=[N+]([O-])CCCCCl 383, Br-H in Br 365
  formed: C-Br in ClCCCBr 300, C-H in C[N+](=O)[O-] 423

OCCCCCC(F)(F)F + ClCl → FC(F)(F)CCCCCl + OCCl: ΔH -98 kJ/mol
  broken: C-C in OCCCCCC(F)(F)F 362, Cl-Cl in ClCl 242
  formed: C-Cl in FC(F)(F)CCCCCl 354, C-Cl in OCCl 348

OCCCCCCO + ClCl → Cl + OCCCC(Cl)CCO: ΔH -140 kJ/mol
  broken: H-C in OCCCCCCO 399, Cl-Cl in ClCl 242
  formed: H-Cl in Cl 431, C-Cl in OCCCC(Cl)CCO 350

OCCCCCCc1ccccc1 + BrBr → OCBr + BrCCCCCc1ccccc1: ΔH -34 kJ/mol
  broken: C-C in OCCCCCCc1ccccc1 361, Br-Br in BrBr 192
  formed: C-Br in OCBr 287, C-Br in BrCCCCCc1ccccc1 300

OOCCCCCc1ccccc1 + S → OOCCCS + CCc1ccccc1: ΔH 16 kJ/mol
  broken: C-C in OOCCCCCc1ccccc1 374, S-H in S 380
  formed: C-S in OOCCCS 312, C-H in CCc1ccccc1 426